## Calculated electron affinities of radicals (isolated molecules, 298.15 K, ±0.5 kcal/mol)

radical                             anion                                electron affinity (kcal/mol)
CN(C)CS(=O)(=O)N[CH]C(N)=O          CN(C)CS(=O)(=O)N[CH-]C(N)=O          44.1
CN(C)[CH]S(=O)(=O)NCC(N)=O          CN(C)[CH-]S(=O)(=O)NCC(N)=O          44.2
[CH2]S(=O)CCc1ccc([N+](=O)[O-])cc1  [CH2-]S(=O)CCc1ccc([N+](=O)[O-])cc1  48.2
CS(=O)[CH]Cc1ccc([N+](=O)[O-])cc1   CS(=O)[CH-]Cc1ccc([N+](=O)[O-])cc1   49.5
CN(C)CS(=O)(=O)[N]CC(N)=O           CN(C)CS(=O)(=O)[N-]CC(N)=O           81.0
CN(C)CS(=O)(=O)NCC([NH])=O          CN(C)CS(=O)(=O)NCC([NH-])=O          83.1